Calculated isomers (isolated molecules, 298.15 K)

C13H26BN3O3S2 (±0.3 kcal/mol):

isomer: enthalpy above the lowest of these (kcal/mol)
CS[C@@]12CCCS[C@@H]1CN(C(=O)NC(C)(C)CB(O)O)CN2: 7.0
CS[C@@]12CCCS[C@H]1CN(C(=O)NC(C)(C)CB(O)O)CN2: 0.0

C15H28NOPS3 (±0.3 kcal/mol):

CS[C@@]12CS[C@@H](P(C)C)S[C@H]1[C@@H](C(C)(C)CC=O)[C@@H]2CN: 10.1
CS[C@@]12CS[C@@H](P(C)C)S[C@@H]1[C@H](C(C)(C)CC=O)[C@@H]2CN: 7.6
CS[C@@]12CS[C@@H](P(C)C)S[C@@H]1[C@H](C(C)(C)CC=O)[C@H]2CN: 3.2
CS[C@@]12CS[C@H](P(C)C)S[C@@H]1[C@@H](C(C)(C)CC=O)[C@@H]2CN: 0.0

C7H15O4P (±0.2 kcal/mol):

COP(=O)(C/C=C/CCO)OC: 4.6
COP(=O)(C/C=C\CCO)OC: 0.0

C16H22N2O4 (±0.3 kcal/mol):

CC(C)(C)c1ccc(OC(=O)[C@H]2C[C@H](/C=N\O)C2)c(N)c1O: 1.0
CC(C)(C)c1ccc(OC(=O)[C@H]2C[C@@H](/C=N\O)C2)c(N)c1O: 0.8
CC(C)(C)c1ccc(OC(=O)[C@H]2C[C@H](/C=N/O)C2)c(N)c1O: 0.5
CC(C)(C)c1ccc(OC(=O)[C@H]2C[C@@H](/C=N/O)C2)c(N)c1O: 0.0

C13H23NOS (±0.3 kcal/mol):

C1C[C@@H]2CCOC[C@@H]2C[C@H]2NCSC[C@H]2C1: 6.7
C1C[C@@H]2CCOC[C@@H]2C[C@@H]2NCSC[C@H]2C1: 6.7
C1C[C@@H]2CCOC[C@@H]2C[C@H]2NCSC[C@@H]2C1: 1.3
C1C[C@@H]2CCOC[C@H]2C[C@@H]2NCSC[C@H]2C1: 0.0

C9H18N2S (±0.5 kcal/mol):

C1CNCC[C@@H]2NCSC[C@H]2C1: 11.1
S[C@@]12CCCC[C@H]1CNCCN2: 0.0

C8H12FNO (±0.2 kcal/mol):

C=C/C=C(/C(=O)CF)N(C)C: 1.2
C=C/C=C(\C(=O)CF)N(C)C: 0.0

C11H10F3NO2 (±0.7 kcal/mol):

C=CO[C@@H](/C=C/c1ccncc1)OC(F)(F)F: 53.2
N#Cc1ccc(COCOCC(F)(F)F)cc1: 38.2
Cc1ccc([C@@](O)(C#N)COC(F)(F)F)cc1: 24.8
Cc1ccc([C@@H]2NC(=O)[C@H]2OC(F)(F)F)cc1: 22.3
O=CCN(C=O)Cc1ccc(C(F)(F)F)cc1: 20.7
Cc1ccc([C@@H]2C(=O)N[C@H]2OC(F)(F)F)cc1: 16.7
CC(=O)OC/N=C/c1ccc(C(F)(F)F)cc1: 16.4
Nc1ccc(C(=O)CCC(=O)C(F)(F)F)cc1: 16.0
O=C(O)CC/N=C/c1ccc(C(F)(F)F)cc1: 8.9
Nc1ccc(/C(O)=C/C(=O)CC(F)(F)F)cc1: 7.7
CC(=O)CNC(=O)c1cccc(C(F)(F)F)c1: 2.6
NC(=O)CC(=O)Cc1ccc(C(F)(F)F)cc1: 0.0